**Conformers, computed (gas phase, atoms numbered as in the SMILES, hydrogens last, ±0.004 eV)**

**CSC#CCc1ccc(N)cc1**

conformer	shape	relative energy (eV)
1	C4-C5-C6-C7 89°; C8-C9-N10-H20 27°	0.000
2	C4-C5-C6-C7 89°; C8-C9-N10-H20 -156°	0.001
3	C4-C5-C6-C7 -92°; C8-C9-N10-H20 27°	0.002
4	C4-C5-C6-C7 89°; C8-C9-N10-H20 -156°	0.004
5	C4-C5-C6-C7 94°; C8-C9-N10-H20 -27°	0.008

**CSC#CCc1ccncc1**

conformer	shape	relative energy (eV)
1	C4-C5-C6-C7 96°	0.000
2	C4-C5-C6-C7 92°	0.000
3	C4-C5-C6-C7 97°	0.001
4	C4-C5-C6-C7 95°	0.004
5	C4-C5-C6-C7 88°	0.008

**CSCC#CB(O)O**

conformer	shape	relative energy (eV)
1	C1-S2-C3-C4 -60°; C5-B6-O7-H14 -180°; C5-B6-O8-H15 0°	0.000
2	C1-S2-C3-C4 62°; C5-B6-O7-H14 1°; C5-B6-O8-H15 180°	0.002
3	C1-S2-C3-C4 58°; C5-B6-O7-H14 180°; C5-B6-O8-H15 0°	0.012
4	C1-S2-C3-C4 -178°; C5-B6-O7-H14 179°; C5-B6-O8-H15 180°	0.248

**CSCC#CBr**

conformer	shape	relative energy (eV)
1	C1-S2-C3-C4 -61°	0.000
2	C1-S2-C3-C4 -180°	0.058